# Enthalpies of homolysis of CCc1ccc2nc(CO)[nH]c2c1, computed (isolated molecules, 298.15 K, machine-learned potential, ±0.02 eV)

| bond | radicals formed | enthalpy of homolysis (eV) |
| --- | --- | --- |
| C-C | [CH3] + [CH2]c1ccc2nc(CO)[nH]c2c1 | 3.332 |
| C-H | CCc1ccc2nc([CH]O)[nH]c2c1 + [H] | 3.522 |
| C-O | [CH2]c1nc2ccc(CC)cc2[nH]1 + [OH] | 3.554 |
| C-H | C[CH]c1ccc2nc(CO)[nH]c2c1 + [H] | 3.758 |
| N-H | CCc1ccc2c(c1)[N]C(CO)=N2 + [H] | 4.217 |
| C-H | [CH2]Cc1ccc2nc(CO)[nH]c2c1 + [H] | 4.402 |
| C-C | [CH2]C + OCc1nc2cc[c]cc2[nH]1 | 4.437 |
| O-H | CCc1ccc2nc(C[O])[nH]c2c1 + [H] | 4.548 |
| C-C | CCc1ccc2n[c][nH]c2c1 + [CH2]O | 4.580 |
| C-H | CCc1[c]cc2nc(CO)[nH]c2c1 + [H] | 4.895 |
| C-H | CCc1[c]c2[nH]c(CO)nc2cc1 + [H] | 4.919 |
| C-H | CCc1c[c]c2nc(CO)[nH]c2c1 + [H] | 4.956 |